Bond strengths, computed (gas phase, 298.15 K, ±2 kJ/mol)

O=C=C(CCF)Cc1ccccc1

bond	radicals formed	bond dissociation enthalpy (kJ/mol)
C-C	O=C=[C]Cc1ccccc1 + [CH2]CF	382
C-C	[CH2]C(=C=O)Cc1ccccc1 + [CH2]F	339
C-F	[CH2]CC(=C=O)Cc1ccccc1 + fluorine atom ([F])	473
C-C	O=C=[C]CCF + benzyl radical ([CH2]c1ccccc1)	327
C-C	[CH2]C(=C=O)CCF + phenyl radical ([c]1ccccc1)	384
C-H	O=C=C([CH]CF)Cc1ccccc1 + hydrogen atom ([H])	374
C-H	O=C=C(C[CH]F)Cc1ccccc1 + hydrogen atom ([H])	417
C-H	O=C=C([CH]c1ccccc1)CCF + hydrogen atom ([H])	355
C-H	O=C=C(CCF)Cc1[c]cccc1 + hydrogen atom ([H])	472
C-H	O=C=C(CCF)Cc1c[c]ccc1 + hydrogen atom ([H])	471
C-H	O=C=C(CCF)Cc1cc[c]cc1 + hydrogen atom ([H])	472

CC(C)(C)C1CC(=O)N([N+](=O)[O-])C1

bond	radicals formed	bond dissociation enthalpy (kJ/mol)
C-C	methyl radical ([CH3]) + C[C](C)C1CC(=O)N([N+](=O)[O-])C1	364
C-C	tert-butyl radical (C[C](C)C) + O=C1C[CH]CN1[N+](=O)[O-]	356
C-H	[CH2]C(C)(C)C1CC(=O)N([N+](=O)[O-])C1 + hydrogen atom ([H])	425
C-H	CC(C)(C)[C]1CC(=O)N([N+](=O)[O-])C1 + hydrogen atom ([H])	404
C-H	CC(C)(C)C1[CH]C(=O)N([N+](=O)[O-])C1 + hydrogen atom ([H])	393
C-H	CC(C)(C)C1[CH]N([N+](=O)[O-])C(=O)C1 + hydrogen atom ([H])	396
N-N	CC(C)(C)C1C[N]C(=O)C1 + O=[N+][O-]	196

difluoromethylcyclohexane (FC(F)C1CCCCC1)

bond	radicals formed	bond dissociation enthalpy (kJ/mol)
C-F	fluorine atom ([F]) + F[CH]C1CCCCC1	508
C-C	F[CH]F + [CH]1CCCCC1	399
C-H	F[C](F)C1CCCCC1 + hydrogen atom ([H])	423
C-H	FC(F)[C]1CCCCC1 + hydrogen atom ([H])	412
C-H	FC(F)C1[CH]CCCC1 + hydrogen atom ([H])	418
C-H	FC(F)C1C[CH]CCC1 + hydrogen atom ([H])	414
C-H	FC(F)C1CC[CH]CC1 + hydrogen atom ([H])	415

CC(=O)CC(=O)c1cccc(C(C)C)c1

bond	radicals formed	bond dissociation enthalpy (kJ/mol)
C-C	methyl radical ([CH3]) + CC(C)c1cccc(C(=O)C[C]=O)c1	361
C-C	acetyl radical (C[C]=O) + [CH2]C(=O)c1cccc(C(C)C)c1	326
C-C	[CH2]C(C)=O + CC(C)c1cccc([C]=O)c1	328
C-C	CC(=O)C[C]=O + CC(C)c1c[c]ccc1	417
C-C	CC(=O)CC(=O)c1c[c]ccc1 + isopropyl radical (C[CH]C)	425
C-C	C[CH]c1cccc(C(=O)CC(C)=O)c1 + methyl radical ([CH3])	321
C-H	[CH2]C(=O)CC(=O)c1cccc(C(C)C)c1 + hydrogen atom ([H])	401
C-H	CC(=O)[CH]C(=O)c1cccc(C(C)C)c1 + hydrogen atom ([H])	387
C-H	CC(=O)CC(=O)c1[c]ccc(C(C)C)c1 + hydrogen atom ([H])	474
C-H	CC(=O)CC(=O)c1c[c]cc(C(C)C)c1 + hydrogen atom ([H])	471
C-H	CC(=O)CC(=O)c1cc[c]c(C(C)C)c1 + hydrogen atom ([H])	470
C-H	C[C](C)c1cccc(C(=O)CC(C)=O)c1 + hydrogen atom ([H])	363
C-H	[CH2]C(C)c1cccc(C(=O)CC(C)=O)c1 + hydrogen atom ([H])	426
C-H	CC(=O)CC(=O)c1[c]c(C(C)C)ccc1 + hydrogen atom ([H])	467